## Reaction enthalpies from bond strengths, calculated (isolated molecules, 298.15 K, bond dissociation enthalpies in kJ/mol, ±2 kJ/mol)

O=S(=O)(O)OCOC(F)(F)F + CCl (chloromethane) → COC(F)(F)F + O=S(=O)(O)OCCl; broken O-C in O=S(=O)(O)OCOC(F)(F)F 418.8, C-Cl in CCl (chloromethane) 349.7; formed O-C in COC(F)(F)F 406.9, C-Cl in O=S(=O)(O)OCCl 351.4; ΔH 768.5 - 758.3 = 10.2 kJ/mol

O=S(=O)(O)OCc1ccccc1 + Br (hydrogen bromide) → O=S(=O)(O)OCBr + c1ccccc1 (benzene); broken C-C in O=S(=O)(O)OCc1ccccc1 440.0, Br-H in Br (hydrogen bromide) 364.7; formed C-Br in O=S(=O)(O)OCBr 279.8, C-H in c1ccccc1 (benzene) 471.0; ΔH 804.7 - 750.8 = 53.9 kJ/mol